## Computed bonds broken and formed (isolated molecules, 298.15 K, bond dissociation enthalpies in kJ/mol, ±2 kJ/mol)

CSCC(=O)C(=O)O + chlorine (ClCl) → CSCCl + O=C(O)C(=O)Cl
Broken: C-C in CSCC(=O)C(=O)O 335.3, Cl-Cl in chlorine (ClCl) 242.0
Formed: C-Cl in CSCCl 318.0, C-Cl in O=C(O)C(=O)Cl 338.1
ΔH = 577.3 - 656.1 = -78.8 kJ/mol

CNC(=O)NCBr + hydrogen bromide (Br) → BrCBr + CNC(N)=O
Broken: C-N in CNC(=O)NCBr 382.8, Br-H in hydrogen bromide (Br) 364.7
Formed: C-Br in BrCBr 274.0, N-H in CNC(N)=O 448.4
ΔH = 747.5 - 722.4 = 25.1 kJ/mol

NC1CC(=O)N(C=O)C1 + bromine (BrBr) → O=CBr + NC1CC(=O)N(Br)C1
Broken: C-N in NC1CC(=O)N(C=O)C1 424.2, Br-Br in bromine (BrBr) 192.5
Formed: C-Br in O=CBr 283.1, N-Br in NC1CC(=O)N(Br)C1 227.0
ΔH = 616.7 - 510.1 = 106.6 kJ/mol